Relaxed molecules: calculated positions (Å); atoms in the order of the SMILES, hydrogens last

# N#CC/N=C\C=C\CCl

16
N#CC/N=C\C=C\CCl
N -2.438 1.579 1.563
C -1.620 0.885 1.994
C -0.568 -0.002 2.505
N -0.543 -1.299 1.826
C -0.202 -1.323 0.595
C 0.159 -0.208 -0.277
C 0.524 -0.427 -1.546
C 0.883 0.661 -2.491
Cl 2.585 0.474 -3.021
H -0.757 -0.177 3.561
H 0.390 0.517 2.421
H -0.175 -2.307 0.132
H 0.121 0.806 0.100
H 0.567 -1.440 -1.930
H 0.793 1.641 -2.034
H 0.281 0.622 -3.395

Bonds of each atom but hydrogen, with their lengths:
N1: C2 1.156
C2: N1 1.156, C3 1.468
C3: C2 1.468, N4 1.464, H10 1.087, H11 1.093
N4: C3 1.464, C5 1.278
C5: N4 1.278, C6 1.461, H12 1.088
C6: C5 1.461, C7 1.338, H13 1.082
C7: C6 1.338, C8 1.485, H14 1.084
C8: C7 1.485, Cl9 1.792, H15 1.085, H16 1.087
Cl9: C8 1.792

Angles: N1–C2–C3 178°, C2–C3–N4 113°, C3–N4–C5 118°, N4–C5–C6 129°, C5–C6–C7 121°, C6–C7–C8 123°, C7–C8–Cl9 110°

N4=C5 Z: C3 and C6 on the same side
C6=C7 E: C5 and C8 on opposite sides

# CC(=O)/C=C\[C@@H](C=O)CCl

19
CC(=O)/C=C\[C@@H](C=O)CCl
C -1.876 -0.531 2.609
C -1.071 -0.599 1.340
O -0.534 -1.631 0.976
C -0.971 0.662 0.566
C -0.065 0.899 -0.393
C 0.963 -0.058 -0.925
C 0.296 -0.941 -1.971
O 0.644 -0.975 -3.125
C 2.147 0.663 -1.535
Cl 2.979 1.652 -0.304
H -2.914 -0.297 2.368
H -1.825 -1.479 3.132
H -1.507 0.273 3.248
H -1.645 1.460 0.851
H -0.068 1.879 -0.859
H 1.283 -0.725 -0.121
H -0.542 -1.546 -1.595
H 1.836 1.333 -2.332
H 2.872 -0.039 -1.932

Bonds of each atom but hydrogen, with their lengths:
C1: C2 1.504, H11 1.091, H12 1.084, H13 1.091
C2: C1 1.504, O3 1.219, C4 1.483
O3: C2 1.219
C4: C2 1.483, C5 1.340, H14 1.083
C5: C4 1.340, C6 1.502, H15 1.085
C6: C5 1.502, C7 1.523, C9 1.515, H16 1.093
C7: C6 1.523, O8 1.206, H17 1.100
O8: C7 1.206
C9: C6 1.515, Cl10 1.785, H18 1.087, H19 1.084
Cl10: C9 1.785

Angles: C1–C2–O3 122°, C1–C2–C4 116°, O3–C2–C4 122°, C2–C4–C5 125°, C4–C5–C6 127°, C5–C6–C7 108°, C5–C6–C9 112°, C7–C6–C9 110°, C6–C7–O8 123°, C6–C9–Cl10 111°

C6 [C@@H]: H16, C7, C9 clockwise seen from C5
C4=C5 Z: C2 and C6 on the same side

# C[S@@](=O)/C=C\c1cccc(C(N)=O)c1

25
C[S@@](=O)/C=C\c1cccc(C(N)=O)c1
C -3.582 -0.636 1.419
S -2.023 -0.153 0.681
O -2.008 1.341 0.727
C -1.006 -0.829 1.984
C 0.287 -1.133 1.789
C 1.040 -0.813 0.570
C 1.933 -1.721 -0.005
C 2.563 -1.409 -1.204
C 2.307 -0.201 -1.844
C 1.435 0.718 -1.266
C 1.139 1.997 -1.989
N 0.045 2.676 -1.560
O 1.842 2.388 -2.904
C 0.839 0.420 -0.048
H -3.612 -1.719 1.518
H -4.364 -0.298 0.745
H -3.681 -0.145 2.385
H -1.494 -1.037 2.929
H 0.813 -1.646 2.586
H 2.116 -2.674 0.475
H 3.245 -2.119 -1.651
H 2.775 0.051 -2.784
H -0.632 2.286 -0.922
H -0.200 3.502 -2.074
H 0.224 1.154 0.450

Bonds of each atom but hydrogen, with their lengths:
C1: S2 1.791, H15 1.088, H16 1.086, H17 1.088
S2: C1 1.791, O3 1.495, C4 1.786
O3: S2 1.495
C4: S2 1.786, C5 1.342, H18 1.084
C5: C4 1.342, C6 1.468, H19 1.084
C6: C5 1.468, C7 1.397, C14 1.394
C7: C6 1.397, C8 1.390, H20 1.083
C8: C7 1.390, C9 1.391, H21 1.081
C9: C8 1.391, C10 1.392, H22 1.080
C10: C9 1.392, C11 1.499, C14 1.388
C11: C10 1.499, N12 1.357, O13 1.218
N12: C11 1.357, H23 1.009, H24 1.003
O13: C11 1.218
C14: C6 1.394, C10 1.388, H25 1.079

Angles: C1–S2–O3 105°, C1–S2–C4 95°, O3–S2–C4 110°, S2–C4–C5 122°, C4–C5–C6 124°, C5–C6–C7 122°, C5–C6–C14 119°, C7–C6–C14 119°, C6–C7–C8 120°, C7–C8–C9 121°, C8–C9–C10 120°, C9–C10–C11 119°, C9–C10–C14 119°, C11–C10–C14 121°, C10–C11–N12 116°, C10–C11–O13 121°, N12–C11–O13 123°, C6–C14–C10 121°

C4=C5 Z: S2 and C6 on the same side

# O=C=CC[SiH3]

11
O=C=CC[SiH3]
O -2.153 2.146 -1.340
C -1.218 1.713 -0.799
C -0.169 1.212 -0.188
C -0.244 -0.012 0.695
Si 0.835 -1.392 0.019
H 0.769 1.719 -0.363
H 0.065 0.237 1.714
H -1.273 -0.367 0.762
H 0.883 -2.529 0.961
H 0.299 -1.850 -1.277
H 2.205 -0.878 -0.184

Bonds of each atom but hydrogen, with their lengths:
O1: C2 1.164
C2: O1 1.164, C3 1.313
C3: C2 1.313, C4 1.511, H6 1.081
C4: C3 1.511, Si5 1.878, H7 1.094, H8 1.091
Si5: C4 1.878, H9 1.477, H10 1.475, H11 1.477

Angles: O1–C2–C3 179°, C2–C3–C4 123°, C3–C4–Si5 111°

# NC(=O)c1ccc(CCl)[nH]1

17
NC(=O)c1ccc(CCl)[nH]1
N -0.750 0.124 -3.126
C 0.079 -0.392 -2.182
O 1.006 -1.140 -2.452
C -0.209 -0.024 -0.790
C -1.177 0.741 -0.167
C -0.898 0.716 1.218
C 0.227 -0.066 1.399
C 0.937 -0.428 2.642
Cl 2.573 0.321 2.726
N 0.625 -0.508 0.176
H -1.382 0.867 -2.904
H -0.499 -0.026 -4.086
H -1.997 1.249 -0.645
H -1.450 1.204 2.002
H 0.384 -0.073 3.505
H 1.100 -1.498 2.729
H 1.434 -1.065 -0.045

Bonds of each atom but hydrogen, with their lengths:
N1: C2 1.358, H11 1.000, H12 1.004
C2: N1 1.358, O3 1.221, C4 1.468
O3: C2 1.221
C4: C2 1.468, C5 1.382, N10 1.365
C5: C4 1.382, C6 1.413, H13 1.077
C6: C5 1.413, C7 1.382, H14 1.076
C7: C6 1.382, C8 1.477, N10 1.360
C8: C7 1.477, Cl9 1.801, H15 1.085, H16 1.086
Cl9: C8 1.801
N10: C4 1.365, C7 1.360, H17 1.007

Angles: N1–C2–O3 123°, N1–C2–C4 116°, O3–C2–C4 121°, C2–C4–C5 135°, C2–C4–N10 118°, C5–C4–N10 108°, C4–C5–C6 107°, C5–C6–C7 107°, C6–C7–C8 130°, C6–C7–N10 108°, C8–C7–N10 122°, C7–C8–Cl9 112°, C4–N10–C7 110°

# C=CCC(=O)/C=C(\O)[C@@H]1CO1

21
C=CCC(=O)/C=C(\O)[C@@H]1CO1
C 2.540 1.184 -1.917
C 1.233 1.388 -2.067
C 0.231 0.293 -2.293
C -0.771 0.293 -1.162
O -1.783 1.004 -1.244
C -0.493 -0.508 0.005
C -1.355 -0.492 1.055
O -2.472 0.218 1.078
C -1.135 -1.257 2.304
C 0.032 -0.964 3.146
O -0.015 -2.128 2.321
H 2.964 0.189 -1.965
H 3.220 2.007 -1.749
H 0.832 2.394 -2.013
H -0.320 0.469 -3.216
H 0.739 -0.669 -2.350
H 0.387 -1.127 0.060
H -2.499 0.697 0.206
H -2.035 -1.635 2.772
H -0.027 -1.153 4.209
H 0.726 -0.202 2.816

Bonds of each atom but hydrogen, with their lengths:
C1: C2 1.331, H12 1.083, H13 1.081
C2: C1 1.331, C3 1.501, H14 1.084
C3: C2 1.501, C4 1.511, H15 1.089, H16 1.089
C4: C3 1.511, O5 1.240, C6 1.442
O5: C4 1.240
C6: C4 1.442, C7 1.359, H17 1.077
C7: C6 1.359, O8 1.324, C9 1.481
O8: C7 1.324, H18 0.995
C9: C7 1.481, C10 1.469, O11 1.419, H19 1.083
C10: C9 1.469, O11 1.427, H20 1.081, H21 1.082
O11: C9 1.419, C10 1.427

Angles: C1–C2–C3 124°, C2–C3–C4 109°, C3–C4–O5 119°, C3–C4–C6 119°, O5–C4–C6 122°, C4–C6–C7 120°, C6–C7–O8 124°, C6–C7–C9 123°, O8–C7–C9 113°, C7–C9–C10 120°, C7–C9–O11 116°, C10–C9–O11 59°, C9–C10–O11 59°, C9–O11–C10 62°

C6=C7 Z: C4 and O8 on the same side